Relaxed molecules: calculated positions (Å); atoms in the order of the SMILES, hydrogens last

## OC(O)/C=C\c1ccncc1

20
OC(O)/C=C\c1ccncc1
O -2.485 2.377 0.450
C -1.223 1.776 0.324
O -0.191 2.729 0.460
C -1.226 1.098 -1.011
C -0.558 -0.014 -1.341
C 0.337 -0.808 -0.487
C 0.401 -2.191 -0.665
C 1.240 -2.947 0.140
N 2.025 -2.427 1.088
C 1.977 -1.102 1.241
C 1.167 -0.257 0.491
H -2.521 2.800 1.312
H -1.046 1.067 1.133
H -0.236 3.318 -0.300
H -1.870 1.564 -1.747
H -0.710 -0.409 -2.337
H -0.207 -2.675 -1.418
H 1.290 -4.021 0.017
H 2.628 -0.689 2.001
H 1.209 0.811 0.648

## CC#C[C@@H]1O[C@H]1c1ccc([N+](=O)[O-])cc1

24
CC#C[C@@H]1O[C@H]1c1ccc([N+](=O)[O-])cc1
C -2.989 -2.328 4.120
C -2.226 -1.460 3.232
C -1.597 -0.735 2.501
C -0.827 0.119 1.634
O -1.514 1.207 1.002
C -1.059 0.141 0.176
C 0.044 0.443 -0.768
C 0.803 1.603 -0.629
C 1.852 1.863 -1.500
C 2.122 0.946 -2.503
N 3.232 1.214 -3.426
O 3.868 2.245 -3.263
O 3.454 0.389 -4.300
C 1.381 -0.213 -2.671
C 0.333 -0.456 -1.795
H -3.187 -1.828 5.065
H -2.437 -3.243 4.326
H -3.942 -2.597 3.669
H 0.171 0.374 1.975
H -1.847 -0.502 -0.200
H 0.553 2.305 0.154
H 2.452 2.755 -1.416
H 1.624 -0.893 -3.471
H -0.265 -1.350 -1.910